Bond strengths, calculated (isolated molecules, 298.15 K, ±0.5 kcal/mol)

CC(=O)OCN(C)N=O

bond,radicals formed,bond dissociation enthalpy (kcal/mol)
N-N,C[N]COC(C)=O + [N]=O,46.1
C-N,[CH2]OC(C)=O + C[N]N=O,70.4
C-N,CC(=O)OC[N]N=O + [CH3],71.8
C-O,CC([O])=O + [CH2]N(C)N=O,79.7
C-H,[CH2]N(COC(C)=O)N=O + [H],91.5
C-C,[CH3] + CN(CO[C]=O)N=O,95.3
C-H,CC(=O)O[CH]N(C)N=O + [H],96.6
C-H,[CH2]C(=O)OCN(C)N=O + [H],99.6
C-O,C[C]=O + CN(C[O])N=O,99.6

CN(C)c1coc(C(C)(C)C)n1

bond,radicals formed,bond dissociation enthalpy (kcal/mol)
C-N,[CH3] + C[N]c1coc(C(C)(C)C)n1,68.4
C-C,C[C](C)c1nc(N(C)C)co1 + [CH3],73.8
C-H,[CH2]N(C)c1coc(C(C)(C)C)n1 + [H],92.1
C-H,[CH2]C(C)(C)c1nc(N(C)C)co1 + [H],102.7
C-N,C[N]C + CC(C)(C)c1n[c]co1,103.2
C-C,CN(C)c1co[c]n1 + C[C](C)C,109.6
C-H,CN(C)c1[c]oc(C(C)(C)C)n1 + [H],112.6